Computed positions (Å), relaxed molecules. Atoms in the order of the SMILES, hydrogens last

## NC(=O)[C@@](N)(O)CS

Angles: N1–C2–O3 125°, N1–C2–C4 115°, O3–C2–C4 120°, C2–C4–N5 110°, C2–C4–O6 107°, C2–C4–C7 107°, N5–C4–O6 112°, N5–C4–C7 110°, O6–C4–C7 110°, C4–C7–S8 113°

atom x y z
N1 -2.149 -0.404 0.285
C2 -1.095 -0.734 -0.481
O3 -1.162 -1.335 -1.541
C4 0.268 -0.233 0.029
N5 0.300 -0.241 1.465
O6 1.255 -1.067 -0.534
C7 0.440 1.201 -0.488
S8 2.020 1.938 -0.007
H9 -1.970 -0.056 1.211
H10 -3.062 -0.717 0.016
H11 1.102 0.295 1.776
H12 0.428 -1.193 1.788
H13 0.832 -1.482 -1.302
H14 0.349 1.195 -1.572
H15 -0.331 1.847 -0.074
H16 2.777 0.989 -0.572

## C=C[C@@H](O)O/C=C/S(C)(=O)=O

Angles: C1–C2–C3 123°, C2–C3–O4 114°, C2–C3–O5 105°, O4–C3–O5 112°, C3–O5–C6 117°, O5–C6–C7 128°, C6–C7–S8 118°, C7–S8–C9 104°, C7–S8–O10 109°, C7–S8–O11 108°, C9–S8–O10 108°, C9–S8–O11 107°, O10–S8–O11 120°

atom x y z
C1 0.715 -3.938 1.094
C2 0.499 -3.049 0.129
C3 0.287 -1.588 0.390
O4 0.709 -1.167 1.641
O5 0.972 -0.912 -0.665
C6 0.726 0.401 -0.816
C7 0.003 1.195 -0.017
S8 -0.120 2.879 -0.442
C9 -1.814 3.077 -0.899
O10 0.678 3.117 -1.611
O11 0.091 3.651 0.747
H12 0.854 -4.983 0.863
H13 0.746 -3.644 2.133
H14 0.448 -3.346 -0.910
H15 -0.771 -1.321 0.328
H16 1.613 -1.471 1.768
H17 1.203 0.801 -1.699
H18 -0.431 0.905 0.926
H19 -2.019 2.477 -1.780
H20 -2.443 2.785 -0.063
H21 -1.946 4.135 -1.116